Reaction enthalpies from bond strengths, calculated (gas phase, 298.15 K, bond dissociation enthalpies in kJ/mol, machine-learned potential, ±2 kJ/mol)

CCCNC(=O)NCC(C)(C)C + C -> CC + CCNC(=O)NCC(C)(C)C; broken C-C in CCCNC(=O)NCC(C)(C)C 378, C-H in C 438; formed C-C in CC 377, C-H in CCNC(=O)NCC(C)(C)C 427; ΔH 816 - 804 = 12 kJ/mol